Enthalpies of homolysis (computed, gas phase, 298.15 K, some bonds left out, ±0.02 eV)

CC(C)COC(=O)C(O)C(F)(F)F:

bond: radicals formed; enthalpy of homolysis (eV)
- C-C: [CH3] (methyl radical) + C[CH]COC(=O)C(O)C(F)(F)F; 3.887
- C-C: C[CH]C (isopropyl radical) + [CH2]OC(=O)C(O)C(F)(F)F; 3.907
- C-O: [CH2]C(C)C + [O]C(=O)C(O)C(F)(F)F; 4.129
- C-O: CC(C)C[O] + O=[C]C(O)C(F)(F)F; 4.466
- C-C: CC(C)CO[C]=O + O[CH]C(F)(F)F; 3.797
- C-O: CC(C)COC(=O)[CH]C(F)(F)F + [OH] (hydroxyl radical); 4.071
- C-C: CC(C)COC(=O)[CH]O + F[C](F)F; 3.515
- C-F: CC(C)COC(=O)C(O)[C](F)F + [F] (fluorine atom); 5.484
- C-H: [CH2]C(C)COC(=O)C(O)C(F)(F)F + [H] (hydrogen atom); 4.413
- C-H: C[C](C)COC(=O)C(O)C(F)(F)F + [H] (hydrogen atom); 4.186
- C-H: CC(C)[CH]OC(=O)C(O)C(F)(F)F + [H] (hydrogen atom); 4.308
- C-H: CC(C)COC(=O)[C](O)C(F)(F)F + [H] (hydrogen atom); 3.818
- O-H: CC(C)COC(=O)C([O])C(F)(F)F + [H] (hydrogen atom); 4.870

CC(C)COC(=O)C(O)C(N)=O:

- C-C: [CH3] (methyl radical) + C[CH]COC(=O)C(O)C(N)=O; 3.889
- C-C: C[CH]C (isopropyl radical) + [CH2]OC(=O)C(O)C(N)=O; 3.928
- C-O: [CH2]C(C)C + NC(=O)C(O)C([O])=O; 4.029
- C-O: CC(C)C[O] + NC(=O)C(O)[C]=O; 4.386
- C-C: CC(C)CO[C]=O + NC(=O)[CH]O; 3.403
- C-O: CC(C)COC(=O)[CH]C(N)=O + [OH] (hydroxyl radical); 3.815
- C-C: CC(C)COC(=O)[CH]O + N[C]=O; 3.176
- C-N: CC(C)COC(=O)C(O)[C]=O + [NH2] (amino radical); 4.453
- C-H: [CH2]C(C)COC(=O)C(O)C(N)=O + [H] (hydrogen atom); 4.426
- C-H: C[C](C)COC(=O)C(O)C(N)=O + [H] (hydrogen atom); 4.206
- C-H: CC(C)[CH]OC(=O)C(O)C(N)=O + [H] (hydrogen atom); 4.306
- C-H: CC(C)COC(=O)[C](O)C(N)=O + [H] (hydrogen atom); 3.384
- O-H: CC(C)COC(=O)C([O])C(N)=O + [H] (hydrogen atom); 4.787
- N-H: CC(C)COC(=O)C(O)C([NH])=O + [H] (hydrogen atom); 5.026

CC(C)COC(=O)C(O)CN:

- C-C: [CH3] (methyl radical) + C[CH]COC(=O)C(O)CN; 3.888
- C-C: C[CH]C (isopropyl radical) + [CH2]OC(=O)C(O)CN; 3.869
- C-O: [CH2]C(C)C + NCC(O)C([O])=O; 3.947
- C-O: CC(C)C[O] + NCC(O)[C]=O; 4.408
- C-C: CC(C)CO[C]=O + NC[CH]O; 3.837
- C-O: CC(C)COC(=O)[CH]CN + [OH] (hydroxyl radical); 4.017
- C-C: CC(C)COC(=O)[CH]O + [CH2]N; 3.057
- C-N: [CH2]C(O)C(=O)OCC(C)C + [NH2] (amino radical); 3.833
- C-H: [CH2]C(C)COC(=O)C(O)CN + [H] (hydrogen atom); 4.456
- C-H: C[C](C)COC(=O)C(O)CN + [H] (hydrogen atom); 4.239
- C-H: CC(C)[CH]OC(=O)C(O)CN + [H] (hydrogen atom); 4.299
- C-H: CC(C)COC(=O)[C](O)CN + [H] (hydrogen atom); 3.675
- O-H: CC(C)COC(=O)C([O])CN + [H] (hydrogen atom); 4.758
- C-H: CC(C)COC(=O)C(O)[CH]N + [H] (hydrogen atom); 4.038
- N-H: CC(C)COC(=O)C(O)C[NH] + [H] (hydrogen atom); 4.391

CC(C)COC(=O)C(O)F:

- C-C: [CH3] (methyl radical) + C[CH]COC(=O)C(O)F; 3.865
- C-C: C[CH]C (isopropyl radical) + [CH2]OC(=O)C(O)F; 3.898
- C-O: CC(C)C[O] + O=[C]C(O)F; 4.449
- C-C: CC(C)CO[C]=O + O[CH]F; 3.931
- C-O: CC(C)COC(=O)[CH]F + [OH] (hydroxyl radical); 4.255
- C-F: CC(C)COC(=O)[CH]O + [F] (fluorine atom); 4.460
- C-H: [CH2]C(C)COC(=O)C(O)F + [H] (hydrogen atom); 4.432
- C-H: C[C](C)COC(=O)C(O)F + [H] (hydrogen atom); 4.203
- C-H: CC(C)[CH]OC(=O)C(O)F + [H] (hydrogen atom); 4.312
- C-H: CC(C)COC(=O)[C](O)F + [H] (hydrogen atom); 3.979
- O-H: CC(C)COC(=O)C([O])F + [H] (hydrogen atom); 4.709

CC(C)COC(=O)C(O)S(C)(=O)=O:

- C-C: [CH3] (methyl radical) + C[CH]COC(=O)C(O)S(C)(=O)=O; 3.862
- C-C: C[CH]C (isopropyl radical) + [CH2]OC(=O)C(O)S(C)(=O)=O; 3.947
- C-O: [CH2]C(C)C + CS(=O)(=O)C(O)C([O])=O; 4.182
- C-O: CC(C)C[O] + CS(=O)(=O)C(O)[C]=O; 4.515
- C-C: CC(C)CO[C]=O + CS(=O)(=O)[CH]O; 3.694
- C-O: CC(C)COC(=O)[CH]S(C)(=O)=O + [OH] (hydroxyl radical); 4.099
- C-S: CC(C)COC(=O)[CH]O + C[S](=O)=O; 2.356
- C-S: CC(C)COC(=O)C(O)[S](=O)=O + [CH3] (methyl radical); 3.086
- C-H: [CH2]C(C)COC(=O)C(O)S(C)(=O)=O + [H] (hydrogen atom); 4.460
- C-H: C[C](C)COC(=O)C(O)S(C)(=O)=O + [H] (hydrogen atom); 4.164
- C-H: CC(C)[CH]OC(=O)C(O)S(C)(=O)=O + [H] (hydrogen atom); 4.322
- C-H: CC(C)COC(=O)[C](O)S(C)(=O)=O + [H] (hydrogen atom); 3.930
- C-H: [CH2]S(=O)(=O)C(O)C(=O)OCC(C)C + [H] (hydrogen atom); 4.527

CC(C)COC(=O)C(O)[N+](=O)[O-]:

- C-C: [CH3] (methyl radical) + C[CH]COC(=O)C(O)[N+](=O)[O-]; 3.864
- C-C: C[CH]C (isopropyl radical) + [CH2]OC(=O)C(O)[N+](=O)[O-]; 3.943
- C-O: [CH2]C(C)C + [O]C(=O)C(O)[N+](=O)[O-]; 4.188
- C-O: CC(C)C[O] + O=[C]C(O)[N+](=O)[O-]; 4.489
- C-C: CC(C)CO[C]=O + O=[N+]([O-])[CH]O; 3.347
- C-O: CC(C)COC(=O)[CH][N+](=O)[O-] + [OH] (hydroxyl radical); 4.214
- C-H: [CH2]C(C)COC(=O)C(O)[N+](=O)[O-] + [H] (hydrogen atom); 4.427
- C-H: C[C](C)COC(=O)C(O)[N+](=O)[O-] + [H] (hydrogen atom); 4.194
- C-H: CC(C)[CH]OC(=O)C(O)[N+](=O)[O-] + [H] (hydrogen atom); 4.324
- C-H: CC(C)COC(=O)[C](O)[N+](=O)[O-] + [H] (hydrogen atom); 3.914
- O-H: CC(C)COC(=O)C([O])[N+](=O)[O-] + [H] (hydrogen atom); 4.833
- C-N: CC(C)COC(=O)[CH]O + O=[N+][O-]; 1.932

CC(O)C(=O)OCC(C)(C)C:

- C-C: [CH3] (methyl radical) + CC(C)(C)COC(=O)[CH]O; 3.320
- C-O: C[CH]C(=O)OCC(C)(C)C + [OH] (hydroxyl radical); 3.896
- C-C: C[CH]O + CC(C)(C)CO[C]=O; 3.912
- C-O: CC(O)[C]=O + CC(C)(C)C[O]; 4.380
- C-O: CC(O)C([O])=O + [CH2]C(C)(C)C; 4.052
- C-C: [CH2]OC(=O)C(C)O + C[C](C)C (tert-butyl radical); 3.836
- C-C: C[C](C)COC(=O)C(C)O + [CH3] (methyl radical); 3.800
- C-H: [CH2]C(O)C(=O)OCC(C)(C)C + [H] (hydrogen atom); 4.459
- C-H: C[C](O)C(=O)OCC(C)(C)C + [H] (hydrogen atom); 3.569
- O-H: CC([O])C(=O)OCC(C)(C)C + [H] (hydrogen atom); 4.788
- C-H: CC(O)C(=O)O[CH]C(C)(C)C + [H] (hydrogen atom); 4.305
- C-H: [CH2]C(C)(C)COC(=O)C(C)O + [H] (hydrogen atom); 4.456

CC(O)C(=O)OCC(N)=O:

- C-C: [CH3] (methyl radical) + NC(=O)COC(=O)[CH]O; 3.298
- C-O: C[CH]C(=O)OCC(N)=O + [OH] (hydroxyl radical); 3.862
- C-C: C[CH]O + NC(=O)CO[C]=O; 3.918
- C-O: CC(O)[C]=O + NC(=O)C[O]; 4.280
- C-O: CC(O)C([O])=O + [CH2]C(N)=O; 3.760
- C-C: [CH2]OC(=O)C(C)O + N[C]=O; 3.722
- C-N: CC(O)C(=O)OC[C]=O + [NH2] (amino radical); 4.331
- C-H: [CH2]C(O)C(=O)OCC(N)=O + [H] (hydrogen atom); 4.458
- C-H: C[C](O)C(=O)OCC(N)=O + [H] (hydrogen atom); 3.545
- O-H: CC([O])C(=O)OCC(N)=O + [H] (hydrogen atom); 4.704
- C-H: CC(O)C(=O)O[CH]C(N)=O + [H] (hydrogen atom); 4.056
- N-H: CC(O)C(=O)OCC([NH])=O + [H] (hydrogen atom); 4.906